Conformers (calculated, isolated molecules, atoms numbered as in the SMILES, hydrogens last, ±0.004 eV):

C=Cc1ccc2ccc(C)cc2n1:

conformer  shape              energy above the lowest (eV)
1          C1-C2-C3-C4 -180°  0.000
2          C1-C2-C3-C4 -5°    0.001

C=Cc1ccc2ccc(C3CC3)nc2c1:

conformer  shape                                 energy above the lowest (eV)
1          C1-C2-C3-C4 -1°; C8-C9-C10-C11 144°   0.000
2          C1-C2-C3-C4 169°; C8-C9-C10-C11 146°  0.033
3          C1-C2-C3-C4 0°; C8-C9-C10-C11 36°     0.066
4          C1-C2-C3-C4 164°; C8-C9-C10-C11 35°   0.098

C=Cc1ccc2ccc(C=O)cc2n1:

conformer  shape                                  energy above the lowest (eV)
1          C1-C2-C3-C4 -2°; C8-C9-C10-O11 1°      0.000
2          C1-C2-C3-C4 180°; C8-C9-C10-O11 0°     0.000
3          C1-C2-C3-C4 0°; C8-C9-C10-O11 -179°    0.059
4          C1-C2-C3-C4 180°; C8-C9-C10-O11 -180°  0.060